## Isomers, computed (isolated molecules, 298.15 K)

### C14H13F3 (±3 kJ/mol)

isomer: ΔH relative to the lowest isomer listed (kJ/mol)
- FC(F)(F)c1ccc(/C=C/C=C/C2CC2)cc1: 59.1
- C/C=C/C=C/C=C/c1ccc(C(F)(F)F)cc1: 2.8
- C=C(C)/C=C/C=C/c1ccc(C(F)(F)F)cc1: 1.6
- Cc1ccc(/C=C/C=C/C=C/C(F)(F)F)cc1: 0.0

### C15H19N3O2S (±4 kJ/mol)

- O[C@H](c1cccc2ncncc12)[C@@H]1CCN[C@@H](S)OCC1: 78.0
- Oc1nsnc1CCCc1c[nH]c2c1C[C@H]1CCO[C@@H]1C2: 25.0
- CO[C@H](CCNc1ccc(C(N)=O)cc1)Cc1cscn1: 9.3
- CS[C@]1(CC(=O)c2cc3ncncc3[nH]2)CCC[C@@H](O)C1: 0.0

### C8H13O4P (±1 kJ/mol)

- CC(=O)O[C@H](O)/C=C\C(=O)P(C)C: 7.4
- CC(=O)O[C@H](O)/C=C/C(=O)P(C)C: 0.0

### C9H13NO2S (±2 kJ/mol)

- CN(C)c1ccccc1S(C)(=O)=O: 98.0
- CN(C)c1cccc(S(C)(=O)=O)c1: 85.4
- CC(C)c1ccncc1S(C)(=O)=O: 59.6
- CC(C)c1cncc(S(C)(=O)=O)c1: 53.8
- Cc1cc(S(C)(=O)=O)ccc1CN: 43.5
- CSc1cc(C(N)=O)oc1C(C)C: 0.0

### C5H3ClN4O4 (±3 kJ/mol)

- COC(=O)c1nnc(Cl)c([N+](=O)[O-])n1: 194.1
- O=CO/N=C\NC(=O)c1noc(Cl)n1: 0.0

### C16H12N2O5S (±1.4 kJ/mol)

- C#Cc1c[nH]cc1OC(=O)[C@](S)(C=O)Oc1ccccc1/C=N\O: 9.5
- C#Cc1c[nH]cc1OC(=O)[C@](S)(C=O)Oc1ccccc1/C=N/O: 0.0

### C13H13NO2 (±3 kJ/mol)

- C=C/C(=C/c1ccc([N+](=O)[O-])cc1)C1CC1: 387.4
- C=C(/C=C/C1CC1)c1ccc([N+](=O)[O-])cc1: 383.5
- O=CN(Cc1ccccc1)Cc1ccco1: 20.3
- CC(=O)Oc1c[nH]c2cc(C3CC3)ccc12: 15.5
- CC(=O)CC[C@H](C=O)c1ccc(C#N)cc1: 0.0

### C7H14O2 (±0.8 kJ/mol)

- CC[C@H]1COCC[C@H]1O: 1.0
- CC[C@H]1COCC[C@@H]1O: 0.0